Reaction enthalpies from bond strengths (calculated, isolated molecules, 298.15 K, bond dissociation enthalpies in kcal/mol, from a machine-learned potential, ±0.5 kcal/mol)

PCOc1ccccc1 + O -> OPCOc1ccccc1 + [H][H]: ΔH 0.6 kcal/mol
  broken: P-H in PCOc1ccccc1 82.2, O-H in O 118.6
  formed: P-O in OPCOc1ccccc1 96.1, H-H in [H][H] 104.1

CN(C)C(=O)CC(=O)O + ClCl -> O=C(O)Cl + CN(C)C(=O)CCl: ΔH -14.5 kcal/mol
  broken: C-C in CN(C)C(=O)CC(=O)O 90.5, Cl-Cl in ClCl 57.8
  formed: C-Cl in O=C(O)Cl 84.1, C-Cl in CN(C)C(=O)CCl 78.7

[N-]=[N+]=CC(=O)CF + C -> CCF + [N-]=[N+]=CC=O: ΔH 2.0 kcal/mol
  broken: C-C in [N-]=[N+]=CC(=O)CF 78.7, C-H in C 104.7
  formed: C-C in CCF 92.8, C-H in [N-]=[N+]=CC=O 88.6

CCNC(=O)C(N)F + CCl -> CC + NC(F)C(=O)NCCl: ΔH -0.1 kcal/mol
  broken: C-C in CCNC(=O)C(N)F 83.8, C-Cl in CCl 83.6
  formed: C-C in CC 90.0, C-Cl in NC(F)C(=O)NCCl 77.5